Proton affinities, calculated (isolated molecules, 298.15 K, ±1.9 kJ/mol):

**C#CC(O)S**

ion formed: atom; proton affinity (kJ/mol)
- C#CC(O)[SH2+]: S; 773.7

**C#CCCC(C)SC**

- C#CCCC(C)[SH+]C: S; 869.1

**O=C(O)C=CC(F)F**

- OC(=[OH+])C=CC(F)F: O; 787.1